Calculated conformers (isolated molecules, atoms numbered as in the SMILES, hydrogens last, from a machine-learned potential, ±0.1 kcal/mol):

COC(=O)[C@H](O)[C@H](O)CCCO:

conformer	shape	ΔE (kcal/mol)
1	C1-O2-C3-O4 0°; O2-C3-C5-O6 -34°; C3-C5-O6-H17 42°; C3-C5-C7-O8 -63°; C5-C7-O8-H19 59°; hydrogen bond O8-H···O4 1.98 Å; hydrogen bond O12-H···O8 1.86 Å	0.00
2	C1-O2-C3-O4 5°; O2-C3-C5-O6 -142°; C3-C5-O6-H17 -31°; C3-C5-C7-O8 -53°; C5-C7-O8-H19 175°; hydrogen bond O6-H···O4 2.19 Å; hydrogen bond O8-H···O12 1.83 Å	1.04
3	C1-O2-C3-O4 4°; O2-C3-C5-O6 -148°; C3-C5-O6-H17 -28°; C3-C5-C7-O8 -57°; C5-C7-O8-H19 -63°; hydrogen bond O6-H···O4 2.16 Å; hydrogen bond O8-H···O12 1.85 Å	1.22
4	C1-O2-C3-O4 1°; O2-C3-C5-O6 -176°; C3-C5-O6-H17 -6°; C3-C5-C7-O8 176°; C5-C7-O8-H19 -49°; hydrogen bond O6-H···O4 2.06 Å; hydrogen bond O8-H···O6 2.24 Å	1.27
5	C1-O2-C3-O4 -1°; O2-C3-C5-O6 -113°; C3-C5-O6-H17 -82°; C3-C5-C7-O8 67°; C5-C7-O8-H19 -50°; hydrogen bond O6-H···O8 2.24 Å; hydrogen bond O8-H···O4 1.97 Å; hydrogen bond O12-H···O8 2.10 Å	1.32

COC(=O)[C@H](O)[C@@H](O)CCCO:

conformer	shape	ΔE (kcal/mol)
1	C1-O2-C3-O4 1°; O2-C3-C5-O6 179°; C3-C5-O6-H17 6°; C3-C5-C7-O8 60°; C5-C7-O8-H19 54°; hydrogen bond O6-H···O4 2.02 Å	0.00
2	C1-O2-C3-O4 1°; O2-C3-C5-O6 -179°; C3-C5-O6-H17 1°; C3-C5-C7-O8 -76°; C5-C7-O8-H19 48°; hydrogen bond O6-H···O4 2.07 Å; hydrogen bond O12-H···O8 2.07 Å	0.63
3	C1-O2-C3-O4 -2°; O2-C3-C5-O6 -90°; C3-C5-O6-H17 -84°; C3-C5-C7-O8 66°; C5-C7-O8-H19 -60°; hydrogen bond O6-H···O8 2.23 Å; hydrogen bond O8-H···O4 1.98 Å; hydrogen bond O12-H···O8 2.05 Å	0.73
4	C1-O2-C3-O4 2°; O2-C3-C5-O6 179°; C3-C5-O6-H17 6°; C3-C5-C7-O8 59°; C5-C7-O8-H19 55°; hydrogen bond O6-H···O4 2.02 Å	1.04
5	C1-O2-C3-O4 0°; O2-C3-C5-O6 -20°; C3-C5-O6-H17 31°; C3-C5-C7-O8 173°; C5-C7-O8-H19 -50°; hydrogen bond O8-H···O6 2.10 Å; hydrogen bond O12-H···O8 1.88 Å	1.91

COC(=O)[C@H](O)[C@H](O)CCN:

conformer	shape	ΔE (kcal/mol)
1	C1-O2-C3-O4 3°; O2-C3-C5-O6 -170°; C3-C5-O6-H16 -19°; C3-C5-C7-O8 43°; C5-C7-O8-H18 -169°; hydrogen bond O6-H···O4 2.08 Å; hydrogen bond O8-H···N11 1.94 Å	0.00
2	C1-O2-C3-O4 1°; O2-C3-C5-O6 5°; C3-C5-O6-H16 -167°; C3-C5-C7-O8 179°; C5-C7-O8-H18 -156°; hydrogen bond O6-H···O8 2.14 Å; hydrogen bond O8-H···N11 1.88 Å	0.27
3	C1-O2-C3-O4 2°; O2-C3-C5-O6 -174°; C3-C5-O6-H16 -8°; C3-C5-C7-O8 176°; C5-C7-O8-H18 -50°; hydrogen bond O6-H···O4 2.06 Å; hydrogen bond O8-H···O6 2.24 Å	0.35
4	C1-O2-C3-O4 0°; O2-C3-C5-O6 -175°; C3-C5-O6-H16 -8°; C3-C5-C7-O8 177°; C5-C7-O8-H18 -51°; hydrogen bond O6-H···O4 2.07 Å; hydrogen bond O8-H···O6 2.25 Å	1.37
5	C1-O2-C3-O4 3°; O2-C3-C5-O6 -173°; C3-C5-O6-H16 2°; C3-C5-C7-O8 56°; C5-C7-O8-H18 53°; hydrogen bond O6-H···O4 2.00 Å	1.55

COC(=O)[C@H](O)[C@H](O)Cc1ccncc1:

conformer	shape	ΔE (kcal/mol)
1	C1-O2-C3-O4 4°; O2-C3-C5-O6 -177°; C3-C5-O6-H20 -2°; C3-C5-C7-O8 -180°; C5-C7-O8-H22 -51°; hydrogen bond O6-H···O4 2.04 Å; hydrogen bond O8-H···O6 2.26 Å	0.00
2	C1-O2-C3-O4 2°; O2-C3-C5-O6 -176°; C3-C5-O6-H20 6°; C3-C5-C7-O8 51°; C5-C7-O8-H22 55°; hydrogen bond O6-H···O4 2.01 Å	1.22
3	C1-O2-C3-O4 -1°; O2-C3-C5-O6 179°; C3-C5-O6-H20 4°; C3-C5-C7-O8 -69°; C5-C7-O8-H22 49°; hydrogen bond O6-H···O4 2.02 Å	1.60
4	C1-O2-C3-O4 2°; O2-C3-C5-O6 -174°; C3-C5-O6-H20 2°; C3-C5-C7-O8 56°; C5-C7-O8-H22 57°; hydrogen bond O6-H···O4 2.01 Å	1.77
5	C1-O2-C3-O4 0°; O2-C3-C5-O6 -171°; C3-C5-O6-H20 -22°; C3-C5-C7-O8 174°; C5-C7-O8-H22 -46°; hydrogen bond O6-H···O4 2.17 Å; hydrogen bond O8-H···O6 2.20 Å	1.82

COC(=O)[C@H](O)[C@@H](O)Cc1ccncc1:

conformer	shape	ΔE (kcal/mol)
1	C1-O2-C3-O4 2°; O2-C3-C5-O6 178°; C3-C5-O6-H20 8°; C3-C5-C7-O8 57°; C5-C7-O8-H22 54°; hydrogen bond O6-H···O4 2.02 Å	0.00
2	C1-O2-C3-O4 0°; O2-C3-C5-O6 -169°; C3-C5-O6-H20 -12°; C3-C5-C7-O8 163°; C5-C7-O8-H22 -41°; hydrogen bond O6-H···O4 2.03 Å; hydrogen bond O8-H···O6 2.06 Å	1.86
3	C1-O2-C3-O4 3°; O2-C3-C5-O6 -175°; C3-C5-O6-H20 -12°; C3-C5-C7-O8 49°; C5-C7-O8-H22 175°; hydrogen bond O6-H···O4 2.06 Å	2.54
4	C1-O2-C3-O4 1°; O2-C3-C5-O6 -180°; C3-C5-O6-H20 4°; C3-C5-C7-O8 68°; C5-C7-O8-H22 49°; hydrogen bond O6-H···O4 2.01 Å; hydrogen bond O8-H···O6 2.24 Å	2.65
5	C1-O2-C3-O4 -2°; O2-C3-C5-O6 -3°; C3-C5-O6-H20 15°; C3-C5-C7-O8 63°; C5-C7-O8-H22 54°	2.84

COC(=O)C[C@H](O)[C@H](O)F:

conformer	shape	ΔE (kcal/mol)
1	C1-O2-C3-O4 3°; O2-C3-C5-C6 135°; C3-C5-C6-O7 53°; C5-C6-O7-H17 -36°; C5-C6-C8-O9 169°; hydrogen bond O7-H···O4 1.89 Å; hydrogen bond O9-H···O7 2.08 Å	0.00
2	C1-O2-C3-O4 1°; O2-C3-C5-C6 -163°; C3-C5-C6-O7 -63°; C5-C6-O7-H17 60°; C5-C6-C8-O9 168°; hydrogen bond O7-H···O4 2.04 Å; hydrogen bond O9-H···O7 2.06 Å	0.41
3	C1-O2-C3-O4 1°; O2-C3-C5-C6 -148°; C3-C5-C6-O7 54°; C5-C6-O7-H17 -95°; C5-C6-C8-O9 78°; hydrogen bond O7-H···O9 2.25 Å; hydrogen bond O9-H···O4 1.76 Å	0.95
4	C1-O2-C3-O4 1°; O2-C3-C5-C6 -163°; C3-C5-C6-O7 -59°; C5-C6-O7-H17 56°; C5-C6-C8-O9 66°; hydrogen bond O7-H···O4 1.98 Å; hydrogen bond O9-H···O7 2.14 Å	2.93
5	C1-O2-C3-O4 0°; O2-C3-C5-C6 54°; C3-C5-C6-O7 -72°; C5-C6-O7-H17 47°; C5-C6-C8-O9 169°; hydrogen bond O9-H···O7 2.08 Å	3.10